# Bonds broken and formed (calculated, gas phase, 298.15 K, bond dissociation enthalpies in kJ/mol, ±1.8 kJ/mol)

O=CC=CC1CCC1 + hydrogen, [H][H] → acrolein, C=CC=O + cyclobutane, C1CCC1; broken C-C in O=CC=CC1CCC1 436.5, H-H in hydrogen, [H][H] 435.4; formed C-H in acrolein, C=CC=O 468.3, C-H in cyclobutane, C1CCC1 417.6; ΔH 871.9 - 885.9 = -14.0 kJ/mol

O=CC=CCl + methane, C → acetaldehyde, CC=O + vinyl chloride, C=CCl; broken C-C in O=CC=CCl 406.4, C-H in methane, C 438.0; formed C-C in acetaldehyde, CC=O 353.0, C-H in vinyl chloride, C=CCl 469.4; ΔH 844.4 - 822.4 = 22.0 kJ/mol